Computed bond lengths and angles (isolated molecules, atoms numbered as in the SMILES, hydrogens last)

C=C(OC)C(F)(F)c1cccnc1:

| bond | length (Å) |
| --- | --- |
| C1=C2 | 1.333 |
| C2-O3 | 1.350 |
| O3-C4 | 1.416 |
| C2-C5 | 1.512 |
| C5-F6 | 1.357 |
| C5-F7 | 1.362 |
| C5-C8 | 1.505 |
| C8:C9 | 1.388 |
| C9:C10 | 1.387 |
| C10:C11 | 1.390 |
| C11:N12 | 1.335 |
| N12:C13 | 1.334 |
| C13:C8 | 1.392 |

| angle | value (degrees) |
| --- | --- |
| C1-C2-O3 | 127.7 |
| C1-C2-C5 | 123.2 |
| O3-C2-C5 | 109.0 |
| C2-O3-C4 | 115.8 |
| C2-C5-F6 | 109.3 |
| C2-C5-F7 | 108.5 |
| C2-C5-C8 | 113.1 |
| F6-C5-F7 | 106.7 |
| F6-C5-C8 | 109.6 |
| F7-C5-C8 | 109.5 |
| C5-C8-C9 | 121.1 |
| C5-C8-C13 | 120.0 |
| C9-C8-C13 | 118.8 |
| C8-C9-C10 | 118.2 |

C=C(OC)[C@@]1(F)CCO1:

| bond | length (Å) |
| --- | --- |
| C1=C2 | 1.333 |
| C2-O3 | 1.353 |
| O3-C4 | 1.415 |
| C2-C5 | 1.501 |
| C5-F6 | 1.375 |
| C5-C7 | 1.529 |
| C7-C8 | 1.532 |
| C8-O9 | 1.452 |
| O9-C5 | 1.403 |

| angle | value (degrees) |
| --- | --- |
| C1-C2-O3 | 127.6 |
| C1-C2-C5 | 122.8 |
| O3-C2-C5 | 109.6 |
| C2-O3-C4 | 115.7 |
| C2-C5-F6 | 108.0 |
| C2-C5-C7 | 118.8 |
| C2-C5-O9 | 113.8 |
| F6-C5-C7 | 112.5 |
| F6-C5-O9 | 110.3 |
| C7-C5-O9 | 92.9 |
| C5-C7-C8 | 84.3 |
| C7-C8-O9 | 90.8 |
| C8-O9-C5 | 92.0 |

C=C(OC)[C@@]1([N+](=O)[O-])[C@@H](Cl)C[C@@]([C@H](C)O)(S(N)(=O)=O)[C@H]1NC(C)=O:

| bond | length (Å) |
| --- | --- |
| C1=C2 | 1.332 |
| C2-O3 | 1.352 |
| O3-C4 | 1.419 |
| C2-C5 | 1.510 |
| C5-N6 | 1.518 |
| N6=O7 | 1.220 |
| N6-O8 | 1.219 |
| C5-C9 | 1.542 |
| C9-Cl10 | 1.773 |
| C9-C11 | 1.522 |
| C11-C12 | 1.541 |
| C12-C13 | 1.552 |
| C13-C14 | 1.522 |
| C13-O15 | 1.420 |
| C12-S16 | 1.829 |
| S16-N17 | 1.626 |
| S16=O18 | 1.430 |
| S16=O19 | 1.426 |
| C12-C20 | 1.560 |
| C20-N21 | 1.434 |
| N21-C22 | 1.355 |
| C22-C23 | 1.503 |
| C22=O24 | 1.226 |
| C20-C5 | 1.561 |

| angle | value (degrees) |
| --- | --- |
| C1-C2-O3 | 126.8 |
| C1-C2-C5 | 126.2 |
| O3-C2-C5 | 107.0 |
| C2-O3-C4 | 117.3 |
| C2-C5-N6 | 107.0 |
| C2-C5-C9 | 113.5 |
| C2-C5-C20 | 114.3 |
| N6-C5-C9 | 110.1 |
| N6-C5-C20 | 108.0 |
| C9-C5-C20 | 103.9 |
| C5-N6-O7 | 116.5 |
| C5-N6-O8 | 118.0 |
| O7-N6-O8 | 125.5 |
| C5-C9-Cl10 | 114.7 |

C=C(OC)[C@@]1([N+](=O)[O-])[C@@H](NC(C)=O)[C@@]([C@H](C)O)(S(N)(=O)=O)C[C@@H]1Cl:

| bond | length (Å) |
| --- | --- |
| C1=C2 | 1.334 |
| C2-O3 | 1.355 |
| O3-C4 | 1.417 |
| C2-C5 | 1.502 |
| C5-N6 | 1.537 |
| N6=O7 | 1.224 |
| N6-O8 | 1.212 |
| C5-C9 | 1.563 |
| C9-N10 | 1.440 |
| N10-C11 | 1.356 |
| C11-C12 | 1.504 |
| C11=O13 | 1.225 |
| C9-C14 | 1.567 |
| C14-C15 | 1.550 |
| C15-C16 | 1.514 |
| C15-O17 | 1.418 |
| C14-S18 | 1.821 |
| S18-N19 | 1.627 |
| S18=O20 | 1.425 |
| S18=O21 | 1.437 |
| C14-C22 | 1.538 |
| C22-C23 | 1.519 |
| C23-Cl24 | 1.771 |
| C23-C5 | 1.537 |

| angle | value (degrees) |
| --- | --- |
| C1-C2-O3 | 126.3 |
| C1-C2-C5 | 124.8 |
| O3-C2-C5 | 108.9 |
| C2-O3-C4 | 116.5 |
| C2-C5-N6 | 106.9 |
| C2-C5-C9 | 113.9 |
| C2-C5-C23 | 116.9 |
| N6-C5-C9 | 108.4 |
| N6-C5-C23 | 106.8 |
| C9-C5-C23 | 103.6 |
| C5-N6-O7 | 117.2 |
| C5-N6-O8 | 117.2 |
| O7-N6-O8 | 125.5 |
| C5-C9-N10 | 112.7 |